## Conformers, calculated (gas phase, atoms numbered as in the SMILES, hydrogens last, ±0.4 kJ/mol)

### C[C@@H](c1cnoc1)c1ccncc1OC(F)(F)F

conformer  shape                                                                           relative energy (kJ/mol)
1          C1-C2-C3-C4 -174°; C1-C2-C8-C9 -79°; C12-C13-O14-C15 -83°; C13-O14-C15-F16 62°  0.00
2          C1-C2-C3-C4 58°; C1-C2-C8-C9 -21°; C12-C13-O14-C15 79°; C13-O14-C15-F16 174°    4.45
3          C1-C2-C3-C4 66°; C1-C2-C8-C9 -17°; C12-C13-O14-C15 -60°; C13-O14-C15-F16 76°    4.91
4          C1-C2-C3-C4 -176°; C1-C2-C8-C9 114°; C12-C13-O14-C15 62°; C13-O14-C15-F16 166°  5.08

### C[C@@](c1cnsn1)([C@@H]1CC[C@@H]([Si](C)(C)C)[C@H]1C=O)[Si](C)(C)C

conformer  shape                                                                                                  relative energy (kJ/mol)
1          C1-C2-C3-C4 -14°; C1-C2-C8-C9 62°; C10-C11-Si12-C13 26°; C11-C16-C17-O18 -2°; C1-C2-Si19-C20 -42°      0.00
2          C1-C2-C3-C4 -21°; C1-C2-C8-C9 -61°; C10-C11-Si12-C13 177°; C11-C16-C17-O18 -116°; C1-C2-Si19-C20 172°  3.31
3          C1-C2-C3-C4 -17°; C1-C2-C8-C9 59°; C10-C11-Si12-C13 -69°; C11-C16-C17-O18 93°; C1-C2-Si19-C20 75°      3.78
4          C1-C2-C3-C4 -179°; C1-C2-C8-C9 -59°; C10-C11-Si12-C13 -66°; C11-C16-C17-O18 113°; C1-C2-Si19-C20 -59°  10.43

### C[C@@](c1cnsn1)([C@H]1CC[C@@H]([Si](C)(C)C)[C@H]1C=O)[Si](C)(C)C

conformer  shape                                                                                                  relative energy (kJ/mol)
1          C1-C2-C3-C4 -16°; C1-C2-C8-C9 174°; C10-C11-Si12-C13 55°; C11-C16-C17-O18 -127°; C1-C2-Si19-C20 169°   0.00
2          C1-C2-C3-C4 169°; C1-C2-C8-C9 -62°; C10-C11-Si12-C13 -65°; C11-C16-C17-O18 -113°; C1-C2-Si19-C20 -42°  0.00
3          C1-C2-C3-C4 -10°; C1-C2-C8-C9 -58°; C10-C11-Si12-C13 154°; C11-C16-C17-O18 31°; C1-C2-Si19-C20 -166°   4.90
4          C1-C2-C3-C4 -16°; C1-C2-C8-C9 173°; C10-C11-Si12-C13 23°; C11-C16-C17-O18 9°; C1-C2-Si19-C20 166°      7.45
5          C1-C2-C3-C4 -176°; C1-C2-C8-C9 177°; C10-C11-Si12-C13 -87°; C11-C16-C17-O18 30°; C1-C2-Si19-C20 -73°   8.52